Relaxed molecules, calculated positions (Å). Atoms in no particular order

24
C9H12N2O
C -0.317 0.599 2.584
H -1.935 -0.233 3.665
C 1.094 -1.135 -2.983
H 1.485 1.104 1.361
N -0.612 1.569 1.509
H 0.565 1.951 -0.711
N -2.136 -0.821 1.694
H -0.712 -1.405 3.195
C 0.728 1.090 -1.341
H 1.023 2.245 -3.116
O 0.418 -0.455 0.512
H -2.936 -1.365 1.978
C 0.850 -1.309 -1.628
H -1.410 1.182 1.005
H 1.354 0.279 -4.581
C -1.285 -0.539 2.846
H -1.626 -1.348 1.000
H 1.237 -2.001 -3.612
H 0.805 -2.295 -1.186
C 1.162 0.146 -3.527
C 0.505 0.642 1.371
C 0.978 1.247 -2.702
C 0.669 -0.195 -0.812
H 0.094 1.042 3.482

Bonds of each atom but hydrogen, with their lengths:
C1: N5 1.478, C16 1.517, C21 1.466, H24 1.082
C3: C13 1.388, H18 1.080, C20 1.393
N5: C1 1.478, H14 1.020, C21 1.458
N7: H12 1.008, C16 1.460, H17 1.010
C9: H6 1.079, C22 1.393, C23 1.391
O11: C21 1.396, C23 1.372
C13: C3 1.388, H19 1.081, C23 1.393
C16: C1 1.517, H2 1.089, N7 1.460, H8 1.095
C20: C3 1.393, H15 1.080, C22 1.388
C21: C1 1.466, H4 1.083, N5 1.458, O11 1.396
C22: C9 1.393, H10 1.081, C20 1.388
C23: C9 1.391, O11 1.372, C13 1.393

Aromatic bonds: C3:C13, C3:C20, C9:C22, C9:C23, C13:C23, C20:C22

SMILES: NC[C@@H]1N[C@@H]1Oc1ccccc1

Atoms in the order of the SMILES: N7, C16, C1, N5, C21, O11, C23, C13, C3, C20, C22, C9


25
C7H14O3S
H 0.857 -0.670 -1.658
C -3.174 0.711 -1.482
C 3.025 0.453 1.675
S 2.969 -1.304 1.669
C -1.670 0.655 -1.253
H -1.612 -1.439 -1.722
H -1.725 1.339 0.795
O 2.150 -1.738 2.749
H -0.176 1.615 -0.001
H -3.708 0.425 -0.574
H -1.168 0.952 -2.180
H -1.562 2.637 -0.387
H 0.320 -1.724 1.182
H -3.479 0.032 -2.279
C 0.826 -1.413 0.280
H -3.494 1.718 -1.752
H 3.589 0.781 0.808
H 2.007 0.835 1.656
C 0.238 -0.942 -0.811
O 4.275 -1.817 1.479
O 2.211 -1.595 0.298
C -1.243 -0.780 -0.931
H 3.522 0.748 2.594
C -1.255 1.619 -0.150
H -1.725 -1.100 -0.003

Bonds of each atom but hydrogen, with their lengths:
C2: C5 1.522, H10 1.092, H14 1.091, H16 1.091
C3: S4 1.758, H17 1.085, H18 1.087, H23 1.086
S4: C3 1.758, O8 1.423, O20 1.416, O21 1.593
C5: C2 1.522, H11 1.095, C22 1.531, C24 1.523
O8: S4 1.423
C15: H13 1.080, C19 1.326, O21 1.397
C19: H1 1.084, C15 1.326, C22 1.495
O20: S4 1.416
O21: S4 1.593, C15 1.397
C22: C5 1.531, H6 1.094, C19 1.495, H25 1.094
C24: C5 1.523, H7 1.092, H9 1.089, H12 1.089

Double bonds: S4=O8, S4=O20, C15=C19

C19=C15 E: C22 and O21 on opposite sides

SMILES: CC(C)C/C=C/OS(C)(=O)=O

Atoms in the order of the SMILES: C2, C5, C24, C22, C19, C15, O21, S4, C3, O8, O20


31
C11H19N
C 0.152 -0.258 2.720
C 0.285 -0.018 -0.239
C 0.068 1.194 0.672
C 0.100 -1.044 -2.532
H 0.483 2.094 0.221
H 0.525 1.870 2.676
H -2.298 -0.470 -1.310
H -1.005 1.366 0.799
C -0.248 0.180 -1.681
H 1.169 -1.261 -2.485
C 0.702 1.000 2.044
H 1.517 1.310 -2.263
H -0.159 -0.856 -3.575
H 0.136 2.328 -1.841
N 1.276 -0.612 5.062
C 0.767 -0.455 4.035
H -2.091 0.523 -2.747
H 1.785 0.892 1.941
H 1.372 -0.156 -0.338
H -0.923 -0.128 2.883
H -0.090 -2.154 -0.150
H -2.062 1.275 -1.158
H -1.346 -1.170 0.578
H 0.153 1.465 -3.372
C -0.263 -1.267 0.457
C 0.430 1.394 -2.319
C 0.370 -1.482 1.827
H -0.444 -1.932 -2.216
C -1.762 0.388 -1.716
H -0.044 -2.369 2.306
H 1.445 -1.645 1.719

Bonds of each atom but hydrogen, with their lengths:
C1: C11 1.530, C16 1.465, H20 1.095, C27 1.531
C2: C3 1.532, C9 1.550, H19 1.100, C25 1.531
C3: C2 1.532, H5 1.089, H8 1.094, C11 1.524
C4: C9 1.531, H10 1.092, H13 1.091, H28 1.088
C9: C2 1.550, C4 1.531, C26 1.530, C29 1.529
C11: C1 1.530, C3 1.524, H6 1.090, H18 1.093
N15: C16 1.157
C16: C1 1.465, N15 1.157
C25: C2 1.531, H21 1.089, H23 1.094, C27 1.524
C26: C9 1.530, H12 1.092, H14 1.090, H24 1.091
C27: C1 1.531, C25 1.524, H30 1.090, H31 1.093
C29: H7 1.090, C9 1.529, H17 1.091, H22 1.090

Triple bond: N15#C16

C1 [C@H]: H20, C16, C27 anticlockwise seen from C11

SMILES: CC(C)(C)[C@H]1CC[C@H](C#N)CC1

Atoms in the order of the SMILES: C29, C9, C26, C4, C2, C3, C11, C1, C16, N15, C27, C25


18
C4H9BO3S
H 1.105 2.327 -0.652
H -1.851 -2.682 0.450
C -0.130 0.334 1.770
C 1.070 1.287 -0.328
S -0.100 -1.445 1.426
H 0.784 0.548 2.321
O -1.268 1.514 0.069
B 1.143 0.369 -1.626
H 1.945 1.089 0.294
O 1.443 0.974 -2.805
H -2.502 -1.394 1.487
C -1.755 -1.637 0.736
H -1.002 0.566 2.378
H 0.765 -1.313 -0.718
C -0.197 1.105 0.466
H 1.488 0.339 -3.523
O 0.952 -0.976 -1.606
H -1.889 -1.004 -0.138

Bonds of each atom but hydrogen, with their lengths:
C3: S5 1.812, H6 1.088, H13 1.088, C15 1.516
C4: H1 1.090, B8 1.591, H9 1.092, C15 1.506
S5: C3 1.812, C12 1.803
O7: C15 1.213
B8: C4 1.591, O10 1.359, O17 1.359
O10: B8 1.359, H16 0.960
C12: H2 1.088, S5 1.803, H11 1.087, H18 1.087
C15: C3 1.516, C4 1.506, O7 1.213
O17: B8 1.359, H14 0.968

Double bond: O7=C15

SMILES: CSCC(=O)CB(O)O

Atoms in the order of the SMILES: C12, S5, C3, C15, O7, C4, B8, O10, O17


20
C8H9ClN2
H -0.648 -2.343 -1.911
H 1.864 -0.418 1.385
H -0.775 4.080 0.078
C -0.827 1.565 -0.529
C 0.260 -2.033 0.015
C -0.784 0.180 -0.611
C 0.105 2.257 0.243
H -1.529 -0.315 -1.218
H 0.547 4.046 1.094
N 0.109 3.646 0.282
C 1.115 0.147 0.849
Cl -0.609 -4.466 -0.940
N 1.143 -2.648 0.694
H 1.812 2.048 1.533
C 1.080 1.525 0.932
H -1.769 -2.479 -0.551
H 1.067 -3.654 0.542
C 0.184 -0.555 0.075
C -0.760 -2.701 -0.890
H -1.586 2.114 -1.071

Bonds of each atom but hydrogen, with their lengths:
C4: C6 1.388, C7 1.394, H20 1.082
C5: N13 1.272, C18 1.481, C19 1.518
C6: C4 1.388, H8 1.081, C18 1.396
C7: C4 1.394, N10 1.390, C15 1.400
N10: H3 1.006, C7 1.390, H9 1.006
C11: H2 1.081, C15 1.381, C18 1.400
Cl12: C19 1.772
N13: C5 1.272, H17 1.020
C15: C7 1.400, C11 1.381, H14 1.082
C18: C5 1.481, C6 1.396, C11 1.400
C19: H1 1.088, C5 1.518, Cl12 1.772, H16 1.087

Double bond: C5=N13
Aromatic bonds: C4:C6, C4:C7, C6:C18, C7:C15, C11:C15, C11:C18

SMILES: N=C(CCl)c1ccc(N)cc1

Atoms in the order of the SMILES: N13, C5, C19, Cl12, C18, C11, C15, C7, N10, C4, C6


24
C9H12O2S
C 0.617 1.965 2.027
H 1.392 -0.590 1.737
H 0.785 -3.516 -1.417
C -1.231 3.079 1.191
H -1.975 3.831 0.990
H -1.320 -0.579 -1.958
O 2.206 0.526 -0.635
C -0.140 3.170 2.005
H -0.133 -1.140 1.058
H -0.184 -2.712 -0.183
H 1.510 1.818 2.617
C 0.226 -2.609 -1.192
O -0.835 -2.593 -2.136
C 0.086 0.983 1.233
H -2.566 -1.670 -2.602
H 0.112 4.055 2.569
H 2.013 1.270 -0.056
C 1.300 -0.468 -0.384
S -1.340 1.540 0.447
H -2.192 -1.676 -0.865
H 1.670 -1.311 -2.233
C 1.120 -1.417 -1.307
C -1.768 -1.571 -1.871
C 0.643 -0.384 0.969

Bonds of each atom but hydrogen, with their lengths:
C1: C8 1.423, H11 1.080, C14 1.370
C4: H5 1.077, C8 1.364, S19 1.713
O7: H17 0.962, C18 1.368
C8: C1 1.423, C4 1.364, H16 1.079
C12: H3 1.089, H10 1.094, O13 1.420, C22 1.494
O13: C12 1.420, C23 1.409
C14: C1 1.370, S19 1.721, C24 1.500
C18: O7 1.368, C22 1.336, C24 1.506
S19: C4 1.713, C14 1.721
C22: C12 1.494, C18 1.336, H21 1.082
C23: H6 1.092, O13 1.409, H15 1.087, H20 1.097
C24: H2 1.092, H9 1.087, C14 1.500, C18 1.506

Double bond: C18=C22
Aromatic bonds: C1:C8, C1:C14, C4:C8, C4:S19, C14:S19

C22=C18 E: C12 and O7 on opposite sides

SMILES: COC/C=C(/O)Cc1cccs1

Atoms in the order of the SMILES: C23, O13, C12, C22, C18, O7, C24, C14, C1, C8, C4, S19